Electron affinities of radicals (computed, gas phase, 298.15 K, from a machine-learned potential, ±1.9 kJ/mol)

radical	anion	electron affinity (kJ/mol)
N#C[CH]OC(=O)CCO	N#C[CH-]OC(=O)CCO	188.9
N#C[CH]OC(=O)CBr	N#C[CH-]OC(=O)CBr	194.0
N#C[CH]OC(=O)CC#N	N#C[CH-]OC(=O)CC#N	213.3
N#CCOC(=O)[CH]CO	N#CCOC(=O)[CH-]CO	242.7
N#CCOC(=O)[CH]Br	N#CCOC(=O)[CH-]Br	246.4
N#CCOC(=O)CC[O]	N#CCOC(=O)CC[O-]	269.1
N#C[CH]C(=O)OCN	N#C[CH-]C(=O)OCN	273.6
N#CCC(=O)OC[S]	N#CCC(=O)OC[S-]	283.0
N#C[CH]C(=O)OCS	N#C[CH-]C(=O)OCS	297.7
N#C[CH]C(=O)OCO	N#C[CH-]C(=O)OCO	300.4
N#C[CH]C(=O)OCC#N	N#C[CH-]C(=O)OCC#N	321.2